Computed positions (Å), displacements from the relaxed shape (Å), forces (eV/Å, ±0.009) and work on the way back, half of force times distance (eV), a distorted molecule. Atoms in the order of the SMILES, hydrogens last

# C=COC/C=C/CCl

atom x y z dx dy dz Fx Fy Fz work
C1 -3.005 1.404 -0.239 -0.006 -0.006 -0.004 -2.180 1.049 -3.182 -0.010
C2 -2.171 1.176 0.703 -0.017 0.095 -0.041 2.492 -1.946 3.394 0.183
O3 -0.963 0.488 0.581 -0.034 -0.030 -0.046 -1.266 1.309 1.509 0.033
C4 -0.535 0.262 -0.693 -0.038 0.005 -0.001 0.132 -1.035 -1.941 0.004
C5 0.811 -0.390 -0.648 -0.047 -0.024 0.017 -0.225 0.269 -3.436 0.027
C6 1.494 -0.703 0.395 -0.041 -0.036 -0.047 0.222 0.952 3.563 0.105
C7 2.851 -1.215 0.453 -0.036 0.066 0.049 1.002 -1.698 -4.057 0.173
Cl8 2.894 -2.844 1.119 0.033 0.074 -0.029 -0.103 -0.968 0.533 0.045
H9 -2.802 1.255 -1.311 -0.012 -0.002 -0.031 -0.139 -0.055 0.786 0.011
H10 -3.962 1.836 0.020 -0.019 -0.018 -0.015 0.102 0.082 -0.076 0.001
H11 -2.412 1.323 1.781 -0.020 0.076 -0.004 0.385 -0.033 -1.097 0.003
H12 -0.455 1.199 -1.279 0.021 0.010 -0.012 -0.126 -0.297 0.175 0.004
H13 -1.244 -0.434 -1.254 -0.036 -0.020 -0.067 0.642 0.808 0.536 0.038
H14 1.321 -0.581 -1.617 0.035 -0.002 0.020 -0.745 0.148 0.365 0.010
H15 1.075 -0.401 1.356 -0.028 0.070 -0.057 -0.017 -0.408 -0.011 0.014
H16 3.568 -0.703 1.010 -0.042 0.009 0.030 0.702 1.289 0.911 -0.005
H17 3.293 -1.360 -0.633 0.045 0.046 -0.020 -0.878 0.535 2.030 0.028

Sum of the work: 0.665 eV. Energy above the relaxed shape: 0.667 eV